**Reaction thermochemistry, calculated (gas phase, 298.15 K, machine-learned potential, ±3 kJ/mol)**

reaction	type	reaction enthalpy (kJ/mol)
CC(=O)ON1CCN(S)CC1 + chlorine, ClCl → CC(=O)ON1CCN(S)CC1Cl + hydrogen chloride, Cl	chlorination of a saturated carbon	-137.8
CC(=O)ON1CCN(S)CC1 + chlorine, ClCl → CC(=O)ON1CCN(S)C(Cl)C1 + hydrogen chloride, Cl	chlorination of a saturated carbon	-142.1
CC(=O)ON1CCN(S)CC1 + methane, C → ethane, CC + O=CON1CCN(S)CC1	exchange of groups with methane	36.9
O=C(NCCl)OCC1CC1 + water, O → O=C(O)NCCl + hydroxymethylcyclopropane, OCC1CC1	hydrolysis of the C(=O)-O bond	18.0
O=C(NCCl)OCC1CC1 + hydrogen, [H][H] → CCCCOC(=O)NCCl	opening of the three-membered ring with hydrogen	-150.6
O=C(NCCl)OCC1CC1 + water, O → NCCl + O=C(O)OCC1CC1	hydrolysis of the C(=O)-N bond	19.8
O=C(NCCl)OCC1CC1 + water, O → O=C(NCO)OCC1CC1 + hydrogen chloride, Cl	exchange of chlorine for hydroxyl	6.1
O=CCC#CCCc1ccccc1 + chlorine, ClCl → O=CCC#CC(Cl)Cc1ccccc1 + hydrogen chloride, Cl	chlorination of a saturated carbon	-114.4
O=CCC#CCCc1ccccc1 + nitric acid, O[N+](=O)[O-] → O=CCC#CCCc1cccc([N+](=O)[O-])c1 + water, O	nitration of the aromatic ring with nitric acid	-131.3
O=CCC#CCCc1ccccc1 + methylamine, CN → CN=CCC#CCCc1ccccc1 + water, O	imine formation with methylamine	-18.0
O=CCC#CCCc1ccccc1 + chlorine, ClCl → O=CCC#CCCc1ccc(Cl)cc1 + hydrogen chloride, Cl	chlorination of the aromatic ring	-123.4
O=[N+]([O-])c1sc(S)nc1C(F)F + methane, C → Cc1nc(S)sc1[N+](=O)[O-] + FCF	exchange of groups with methane	-6.3
O=[N+]([O-])c1sc(S)nc1C(F)F + 3 hydrogen, [H][H] → Nc1sc(S)nc1C(F)F + 2 water, O	reduction of the nitro group with hydrogen	-488.2
O=[N+]([O-])c1sc(S)nc1C(F)F + chlorine, ClCl → O=[N+]([O-])c1sc(S)nc1C(F)(F)Cl + hydrogen chloride, Cl	chlorination of a saturated carbon	-106.5
Nc1ccc2cc(S)oc2c1 + nitric acid, O[N+](=O)[O-] → Nc1cc([N+](=O)[O-])c2cc(S)oc2c1 + water, O	nitration of the aromatic ring with nitric acid	-127.5
Nc1ccc2cc(S)oc2c1 + chlorine, ClCl → Nc1cc2oc(S)cc2cc1Cl + hydrogen chloride, Cl	chlorination of the aromatic ring	-124.6
Nc1ccc2cc(S)oc2c1 + chlorine, ClCl → Nc1cc(Cl)c2cc(S)oc2c1 + hydrogen chloride, Cl	chlorination of the aromatic ring	-123.7
Nc1ccc2cc(S)oc2c1 + nitric acid, O[N+](=O)[O-] → Nc1cc2oc(S)cc2cc1[N+](=O)[O-] + water, O	nitration of the aromatic ring with nitric acid	-131.4
CC(=C=O)C1CO1 + water, O → CC(=C=O)C(O)CO	opening of the epoxide with water	-94.3
CC(=C=O)C1CO1 + methane, C → methyloxirane, CC1CO1 + CC=C=O	exchange of groups with methane	12.2
CC(=C=O)C1CO1 + chlorine, ClCl → CC(=C=O)C1(Cl)CO1 + hydrogen chloride, Cl	chlorination of a saturated carbon	-127.8
CC(=C=O)C1CO1 + chlorine, ClCl → CC(=C=O)C1OC1Cl + hydrogen chloride, Cl	chlorination of a saturated carbon	-126.4
COc1ccc(CC#CS(C)=O)cc1 + methane, C → CC#CS(C)=O + COc1ccc(C)cc1	exchange of groups with methane	5.7
COc1ccc(CC#CS(C)=O)cc1 + chlorine, ClCl → CS(=O)C#CCc1ccc(OCCl)cc1 + hydrogen chloride, Cl	chlorination of a saturated carbon	-125.9
COc1ccc(CC#CS(C)=O)cc1 + methane, C → methylsulfinylacetylene, C#CS(C)=O + CCc1ccc(OC)cc1	exchange of groups with methane	31.6
COc1ccc(CC#CS(C)=O)cc1 + nitric acid, O[N+](=O)[O-] → COc1ccc(CC#CS(C)=O)c([N+](=O)[O-])c1 + water, O	nitration of the aromatic ring with nitric acid	-122.9
COc1ccc(CC(=O)C2CC2)cc1 + hydrogen cyanide, C#N → COc1ccc(CC(O)(C#N)C2CC2)cc1	addition of hydrogen cyanide to the carbonyl group	-42.0
COc1ccc(CC(=O)C2CC2)cc1 + nitric acid, O[N+](=O)[O-] → COc1ccc(CC(=O)C2CC2)cc1[N+](=O)[O-] + water, O	nitration of the aromatic ring with nitric acid	-104.5
COc1ccc(CC(=O)C2CC2)cc1 + chlorine, ClCl → COc1ccc(CC(=O)C2CC2Cl)cc1 + hydrogen chloride, Cl	chlorination of a saturated carbon	-116.2
COc1ccc(CC(=O)C2CC2)cc1 + nitric acid, O[N+](=O)[O-] → COc1ccc(CC(=O)C2CC2)c([N+](=O)[O-])c1 + water, O	nitration of the aromatic ring with nitric acid	-124.5